# Computed conformers (isolated molecules, atoms numbered as in the SMILES, hydrogens last, machine-learned potential, ±0.004 eV)

## CC(C)[C@H](O)COP(=O)(O)O

| conformer | shape | energy above the lowest (eV) |
| --- | --- | --- |
| 1 | C1-C2-C4-O5 -59°; C2-C4-O5-H20 -167°; C2-C4-C6-O7 59°; C4-C6-O7-P8 76°; C6-O7-P8-O9 28°; hydrogen bond O5-H···O9 2.30 Å; hydrogen bond O10-H···O5 2.02 Å | 0.000 |
| 2 | C1-C2-C4-O5 61°; C2-C4-O5-H20 -81°; C2-C4-C6-O7 -177°; C4-C6-O7-P8 -76°; C6-O7-P8-O9 -25°; hydrogen bond O5-H···O9 2.25 Å; hydrogen bond O11-H···O5 2.03 Å | 0.017 |

## CS(=O)(=O)c1ccnc(O)n1

| conformer | shape | energy above the lowest (eV) |
| --- | --- | --- |
| 1 | C1-S2-C5-C6 -180°; N8-C9-O10-H17 0° | 0.000 |
| 2 | C1-S2-C5-C6 132°; N8-C9-O10-H17 178° | 0.012 |